Conformers, computed (gas phase, atoms numbered as in the SMILES, hydrogens last, ±0.004 eV)

C(=N/c1cn[nH]c1)/c1cc[nH]c1:

conformer	shape	ΔE (eV)
1	C1-N2-C3-C4 83°; N2-C1-C8-C9 -180°	0.000
2	C1-N2-C3-C4 69°; N2-C1-C8-C9 8°	0.011
3	C1-N2-C3-C4 75°; N2-C1-C8-C9 5°	0.012

NN[C@@H]1CC[C@@H](NC/C=N\O)SC1:

conformer	shape	ΔE (eV)
1	H14-N1-N2-C3 29°; N1-N2-C3-C4 -164°; C5-C6-N7-C8 -164°; C6-N7-C8-C9 177°; N7-C8-C9-N10 -72°; N2 on C3 equatorial; N7 on C6 equatorial	0.000
2	H14-N1-N2-C3 87°; N1-N2-C3-C4 -169°; C5-C6-N7-C8 68°; C6-N7-C8-C9 79°; N7-C8-C9-N10 66°; N2 on C3 equatorial; N7 on C6 equatorial	0.004
3	H14-N1-N2-C3 -152°; N1-N2-C3-C4 -171°; C5-C6-N7-C8 -167°; C6-N7-C8-C9 178°; N7-C8-C9-N10 -72°; N2 on C3 axial; N7 on C6 axial	0.026
4	H14-N1-N2-C3 29°; N1-N2-C3-C4 -164°; C5-C6-N7-C8 -75°; C6-N7-C8-C9 -62°; N7-C8-C9-N10 101°; N2 on C3 equatorial; N7 on C6 equatorial	0.031
5	H14-N1-N2-C3 87°; N1-N2-C3-C4 -168°; C5-C6-N7-C8 -161°; C6-N7-C8-C9 -176°; N7-C8-C9-N10 -110°; N2 on C3 equatorial; N7 on C6 equatorial	0.035

NN[C@@H]1CC[C@H](NC/C=N\O)SC1:

conformer	shape	ΔE (eV)
1	H14-N1-N2-C3 83°; N1-N2-C3-C4 -170°; C5-C6-N7-C8 173°; C6-N7-C8-C9 -76°; N7-C8-C9-N10 169°; N2 on C3 axial; N7 on C6 equatorial	0.000
2	H14-N1-N2-C3 154°; N1-N2-C3-C4 -70°; C5-C6-N7-C8 164°; C6-N7-C8-C9 -178°; N7-C8-C9-N10 72°; N2 on C3 equatorial; N7 on C6 axial	0.017
3	H14-N1-N2-C3 89°; N1-N2-C3-C4 -75°; C5-C6-N7-C8 173°; C6-N7-C8-C9 -75°; N7-C8-C9-N10 170°; N2 on C3 axial; N7 on C6 equatorial	0.046
4	H14-N1-N2-C3 83°; N1-N2-C3-C4 -170°; C5-C6-N7-C8 174°; C6-N7-C8-C9 -175°; N7-C8-C9-N10 48°; N2 on C3 axial; N7 on C6 equatorial; hydrogen bond O11-H···N7 1.86 Å	0.108
5	H14-N1-N2-C3 -30°; N1-N2-C3-C4 -73°; C5-C6-N7-C8 179°; C6-N7-C8-C9 91°; N7-C8-C9-N10 47°; N2 on C3 equatorial; N7 on C6 axial; hydrogen bond O11-H···N7 1.85 Å	0.120

Cc1nnc(C(=O)O[C@@H](Cl)/C=N/O)c(Br)c1C(=O)O:

conformer	shape	ΔE (eV)
1	N4-C5-C6-O7 136°; C5-C6-O8-C9 179°; C6-O8-C9-Cl10 85°; O8-C9-C11-N12 126°; C11-N12-O13-H25 180°	0.000
2	N4-C5-C6-O7 134°; C5-C6-O8-C9 179°; C6-O8-C9-Cl10 85°; O8-C9-C11-N12 126°; C11-N12-O13-H25 179°	0.002
3	N4-C5-C6-O7 70°; C5-C6-O8-C9 -179°; C6-O8-C9-Cl10 83°; O8-C9-C11-N12 124°; C11-N12-O13-H25 180°	0.018
4	N4-C5-C6-O7 -78°; C5-C6-O8-C9 178°; C6-O8-C9-Cl10 86°; O8-C9-C11-N12 123°; C11-N12-O13-H25 -179°	0.033

Cc1nnc(C(=O)O[C@@H](Cl)/C=N\O)c(Br)c1C(=O)O:

conformer	shape	ΔE (eV)
1	N4-C5-C6-O7 135°; C5-C6-O8-C9 179°; C6-O8-C9-Cl10 84°; O8-C9-C11-N12 153°; C11-N12-O13-H25 -178°	0.000
2	N4-C5-C6-O7 128°; C5-C6-O8-C9 179°; C6-O8-C9-Cl10 83°; O8-C9-C11-N12 153°; C11-N12-O13-H25 -179°	0.001
3	N4-C5-C6-O7 88°; C5-C6-O8-C9 -179°; C6-O8-C9-Cl10 83°; O8-C9-C11-N12 151°; C11-N12-O13-H25 -178°	0.016
4	N4-C5-C6-O7 79°; C5-C6-O8-C9 -178°; C6-O8-C9-Cl10 84°; O8-C9-C11-N12 154°; C11-N12-O13-H25 -179°	0.019
5	N4-C5-C6-O7 76°; C5-C6-O8-C9 -180°; C6-O8-C9-Cl10 87°; O8-C9-C11-N12 83°; C11-N12-O13-H25 179°	0.040

c1ccc2c(c1)CC[C@@H]1CCCCCS[C@@H]21:

conformer	shape	ΔE (eV)
1	differs in other angles	0.000
2	differs in other angles	0.031
3	differs in other angles	0.049
4	differs in other angles	0.098
5	differs in other angles	0.130